Geometry and vibrations of COC(=O)/C=C/C(=O)CC(C)=O, C8H10O4, calculated (isolated molecules, Å, at the energy minimum)

22
COC(=O)/C=C/C(=O)CC(C)=O C8H10O4
C -0.556 -2.292 -0.773
C 0.903 -2.007 -0.432
H 1.464 -2.938 -0.392
C 0.988 -1.388 0.954
H 0.963 0.464 2.103
H -0.911 -3.556 0.913
C 0.182 2.326 0.402
H -1.206 4.544 0.166
C 0.388 0.882 0.127
H -0.668 4.748 -1.525
H 1.312 -1.346 -1.191
C -0.401 4.375 -0.543
H 0.172 0.533 -0.873
O -1.181 -1.548 -1.494
H -2.222 -3.541 -0.308
C 0.795 0.071 1.109
C -1.149 -3.522 -0.150
O 1.175 -2.084 1.932
O 0.325 2.859 1.474
H 0.503 4.854 -0.179
O -0.182 2.970 -0.715
H -0.694 -4.403 -0.606

Harmonic vibrations (cm^-1): 33, 36, 58, 90, 114, 134, 148, 152, 166, 226, 239, 304, 376, 384, 486, 503, 526, 574, 653, 730, 741, 830, 840, 911, 914, 942, 1019, 1037, 1051, 1054, 1140, 1186, 1213, 1223, 1232, 1273, 1288, 1313, 1353, 1402, 1472, 1478, 1481, 1487, 1496, 1507, 1686, 1726, 1776, 1787, 3044, 3068, 3085, 3115, 3151, 3156, 3168, 3186, 3192, 3206
Zero-point energy: 107.4 kcal/mol
Entropy at 298.15 K (vibrations below 60 cm^-1 counted as 60): 484.2 J/(mol K)
Rotational constants (GHz): 1.700, 0.447, 0.376